Reaction enthalpies from bond strengths (computed, gas phase, 298.15 K, bond dissociation enthalpies in kJ/mol, ±1.9 kJ/mol)

CC(C)CC=CCO + [H][H] (hydrogen) → O (water) + CC=CCC(C)C; broken O-C in CC(C)CC=CCO 331.8, H-H in [H][H] (hydrogen) 435.4; formed O-H in O (water) 496.4, C-H in CC=CCC(C)C 364.4; ΔH 767.2 - 860.8 = -93.6 kJ/mol